Bonds broken and formed (calculated, gas phase, 298.15 K, bond dissociation enthalpies in kJ/mol, from a machine-learned potential, ±2 kJ/mol):

Oc1csc(Cc2ccccc2)n1 + CCl (chloromethane) -> CCc1ccccc1 (ethylbenzene) + Oc1csc(Cl)n1
Broken: C-C in Oc1csc(Cc2ccccc2)n1 387.9, C-Cl in CCl (chloromethane) 349.7
Formed: C-C in CCc1ccccc1 (ethylbenzene) 324.2, C-Cl in Oc1csc(Cl)n1 392.9
ΔH = 737.6 - 717.1 = 20.5 kJ/mol

CC(=O)OCNCC(F)(F)F + Cl (hydrogen chloride) -> FC(F)(F)CNCCl + CC(=O)O (acetic acid)
Broken: C-O in CC(=O)OCNCC(F)(F)F 365.0, Cl-H in Cl (hydrogen chloride) 431.1
Formed: C-Cl in FC(F)(F)CNCCl 341.0, O-H in CC(=O)O (acetic acid) 457.3
ΔH = 796.1 - 798.3 = -2.2 kJ/mol

O=[N+]([O-])C(Cl)CCCCl + ClCl (chlorine) -> ClCCCl + O=[N+]([O-])C(Cl)CCl
Broken: C-C in O=[N+]([O-])C(Cl)CCCCl 380.2, Cl-Cl in ClCl (chlorine) 242.0
Formed: C-Cl in ClCCCl 350.0, C-Cl in O=[N+]([O-])C(Cl)CCl 345.9
ΔH = 622.2 - 695.9 = -73.7 kJ/mol